## Reaction enthalpies from bond strengths, calculated (isolated molecules, 298.15 K, bond dissociation enthalpies in kJ/mol, ±1.8 kJ/mol)

C#CCC(=N)O + O (water) → C#CCC(O)=NO + [H][H] (hydrogen); broken N-H in C#CCC(=N)O 426, O-H in O (water) 496; formed N-O in C#CCC(O)=NO 282, H-H in [H][H] (hydrogen) 435; ΔH 922 - 717 = 205 kJ/mol